**Calculated proton affinity by substituent (gas phase, 298.15 K, machine-learned potential, ±0.02 eV)**

substituent,molecule,product,proton affinity (eV)
nitro,CC(=O)CNC[N+](=O)[O-],CC(=O)C[NH2+]C[N+](=O)[O-],8.909
trifluoromethyl,CC(=O)CNCC(F)(F)F,CC(=O)C[NH2+]CC(F)(F)F,9.257
formyl,CC(=O)CNCC=O,CC(=O)C[NH2+]CC=O,9.630
methoxy,COCNCC(C)=O,COC[NH2+]CC(C)=O,9.663
cyclopropyl,CC(=O)CNCC1CC1,CC(=O)C[NH2+]CC1CC1,9.931